**Calculated bonds broken and formed (gas phase, 298.15 K, bond dissociation enthalpies in kJ/mol, ±1.9 kJ/mol)**

C#CCN=CCC#N + hydrogen, [H][H] -> hydrogen cyanide, C#N + C#CCN=CC: ΔH -23.9 kJ/mol
  broken: C-C in C#CCN=CCC#N 451.8, H-H in hydrogen, [H][H] 435.4
  formed: C-H in hydrogen cyanide, C#N 528.3, C-H in C#CCN=CC 382.8

C#CCN=CCCl + hydrogen sulfide, S -> C#CCN=CCS + hydrogen chloride, Cl: ΔH -17.0 kJ/mol
  broken: C-Cl in C#CCN=CCCl 302.1, S-H in hydrogen sulfide, S 380.5
  formed: C-S in C#CCN=CCS 268.5, Cl-H in hydrogen chloride, Cl 431.1